**Tautomeric equilibria (computed, gas phase, 298.15 K, ±2 kJ/mol)**

| tautomer A | tautomer B | ΔH (A to B) (kJ/mol) | ΔG (A to B) (kJ/mol) |
| --- | --- | --- | --- |
| C=C(C)C1=CC=NC(=C(C)O)N1 | CC(=O)c1nccc(C(C)C)n1 | -125 | -125 |
| CC(=O)C1=NC=CC(=C(C)C)N1 | CC(=O)c1nccc(C(C)C)n1 | -47 | -43 |
| C=C(O)C1=NC(=C(C)C)C=CN1 | CC(=O)c1nccc(C(C)C)n1 | -88 | -85 |
| C=C(O)c1nccc(C(C)C)n1 | CC(=O)c1nccc(C(C)C)n1 | -16 | -19 |
| C=Cc1ccc2cc(OC(=C)O)oc2c1 | C=Cc1ccc2cc(OC(C)=O)oc2c1 | -109 | -110 |
| C=CCOC(O)C(N)=C1CC1 | C=CCOC(=O)C(N)C1CC1 | -127 | -126 |
| C=CCOC(O)C(=N)C1CC1 | C=CCOC(=O)C(N)C1CC1 | -72 | -72 |
| C=CCOC(O)=C(N)C1CC1 | C=CCOC(=O)C(N)C1CC1 | -105 | -104 |